# Enthalpies of isomers, calculated (gas phase, 298.15 K)

## C9H8Cl2OS (±2 kJ/mol)

isomer,relative enthalpy (kJ/mol)
S=C(Cc1ccc(Cl)cc1)OCCl,51.6
O=C(Cc1ccc(Cl)cc1)SCCl,0.0

## C7H11NO2 (±0.8 kJ/mol)

isomer,relative enthalpy (kJ/mol)
C=CC[C@@H]1N[C@@H]1C(=O)OC,5.9
C=CC[C@@H]1N[C@H]1C(=O)OC,0.0

## C13H23ClN2OS (±3 kJ/mol)

isomer,relative enthalpy (kJ/mol)
CC(C)[C@@H](N)[C@@]1(C)CSCC[C@H]2[C@@H]1[C@]2(Cl)C(N)=O,66.3
O=C(N[C@@H]1CNC[C@@H](Cl)C1)[C@H]1CCCCSCC1,0.0

## C9H13NO2S (±1 kJ/mol)

isomer,relative enthalpy (kJ/mol)
CS[C@@H]1C(=O)NC(=O)[C@@H]1C1CCC1,4.9
CS[C@@H]1C(=O)NC(=O)[C@H]1C1CCC1,0.0